Calculated forces (eV/Å, ±0.009) and positions (Å), distorted molecules. Atoms in the order of the SMILES, hydrogens last

# COc1ccc(CN(C)/C=C\S)cc1

Energy above the relaxed shape: 1.604 eV

29
forces, positions
C -0.017 0.008 -0.013 2.110 -1.325 -4.120
O 0.011 -0.015 -0.031 1.176 -0.274 -3.969
C 0.002 -0.025 0.041 0.720 -0.034 -2.711
C -0.030 0.041 -0.077 1.125 -0.734 -1.578
C 0.100 -0.050 0.004 0.586 -0.402 -0.335
C 0.006 0.904 -0.979 -0.352 0.612 -0.199
C -0.700 0.943 -2.951 -0.900 1.019 1.147
N 2.557 1.491 9.771 -0.899 -0.164 1.842
C -1.854 -1.512 -2.354 -1.937 -1.059 1.806
C 0.741 -0.683 -2.267 -0.944 0.341 3.456
C -0.193 -0.334 -0.616 0.079 0.930 4.089
S 0.023 -0.018 0.014 1.661 1.251 3.415
C 0.098 -0.057 -0.155 -0.753 1.296 -1.349
C -0.039 0.029 -0.018 -0.226 0.985 -2.590
H 0.001 -0.002 0.003 1.685 -2.278 -3.801
H 0.012 0.004 0.004 3.021 -1.129 -3.553
H 0.005 0.002 0.004 2.343 -1.369 -5.178
H -0.001 0.006 0.002 1.846 -1.534 -1.643
H 0.001 0.031 -0.083 0.890 -0.961 0.541
H 0.080 -0.378 0.325 -0.288 1.822 1.560
H -0.057 0.210 -0.065 -1.914 1.424 1.016
H -0.939 -0.862 -0.312 -1.818 -1.398 0.780
H 0.324 0.229 0.065 -1.837 -1.916 2.469
H -0.026 0.134 0.071 -2.946 -0.640 1.920
H -0.114 -0.111 -0.400 -1.856 0.146 4.011
H -0.016 0.013 0.045 -0.038 1.249 5.114
H 0.003 0.010 -0.007 1.505 0.463 2.342
H 0.022 -0.005 0.004 -1.494 2.083 -1.271
H 0.000 -0.004 -0.024 -0.537 1.511 -3.481

# C[S@](=O)[C@@H]1O[C@@H]1Oc1ccccc1

Energy above the relaxed shape: 0.539 eV

23
forces, positions
C -0.331 2.416 1.326 -1.969 1.969 -3.150
S -0.182 -2.975 -0.349 -1.663 2.294 -1.377
O -0.120 2.794 0.204 -1.657 3.704 -1.128
C 0.092 -0.088 1.367 0.070 1.850 -1.518
O 0.761 -1.236 0.114 0.330 0.519 -1.785
C -2.719 0.653 -0.839 0.725 0.997 -0.481
O 0.473 0.800 -1.016 -0.066 0.584 0.581
C 0.341 -0.470 -0.502 0.343 -0.573 1.170
C 0.314 -1.365 2.229 1.100 -1.532 0.521
C -1.624 2.478 0.082 1.483 -2.716 1.249
C -1.408 1.710 0.246 1.041 -2.924 2.538
C 1.726 -0.214 -2.186 0.190 -1.934 3.147
C -0.785 -0.978 1.736 -0.094 -0.747 2.456
H 0.637 -2.438 -0.489 -1.799 0.979 -3.350
H 0.254 0.169 -0.395 -1.350 2.651 -3.705
H -0.529 0.219 -0.160 -3.006 2.190 -3.298
H 0.440 0.485 -0.333 0.614 2.592 -2.061
H 1.176 -0.077 0.005 1.754 1.049 -0.270
H 0.356 0.113 -1.362 1.441 -1.390 -0.456
H 1.225 -1.396 -1.005 2.049 -3.430 0.772
H 0.267 -0.481 0.211 1.252 -3.816 3.079
H -0.649 0.032 1.201 -0.111 -2.112 4.133
H 0.285 -0.151 -0.086 -0.741 0.011 2.897